**Vibrations, computed (isolated molecules, harmonic)**

**C[S@](=O)[C@@H](c1ccccc1)c1ccc(F)cc1, C14H13FOS**

Frequencies (harmonic, cm-1): 33, 41, 61, 70, 90, 128, 173, 212, 233, 244, 251, 269, 341, 376, 403, 411, 420, 423, 497, 531, 555, 623, 632, 636, 699, 706, 718, 734, 775, 810, 829, 840, 853, 874, 877, 929, 952, 961, 973, 984, 1000, 1006, 1019, 1036, 1051, 1100, 1104, 1116, 1174, 1182, 1183, 1204, 1209, 1227, 1268, 1286, 1320, 1330, 1333, 1346, 1371, 1448, 1452, 1469, 1487, 1531, 1551, 1630, 1640, 1649, 1658, 3042, 3046, 3151, 3159, 3163, 3177, 3185, 3195, 3199, 3207, 3214, 3216, 3223
Zero-point energy: 146.9 kcal/mol
Entropy at 298.15 K (vibrations below 60 cm^-1 counted as 60): 519.8 J/(mol K)
Rotational constants (GHz): 0.659, 0.281, 0.237

**C[S@](=O)[C@@H](c1ccccc1)c1cccs1, C12H12OS2**

Frequencies (harmonic, cm-1): 31, 47, 66, 73, 100, 134, 212, 227, 235, 249, 264, 296, 357, 398, 411, 489, 522, 582, 599, 626, 643, 687, 698, 707, 711, 760, 784, 816, 839, 854, 871, 876, 928, 933, 951, 972, 985, 1006, 1018, 1050, 1058, 1091, 1102, 1106, 1132, 1174, 1192, 1204, 1219, 1271, 1308, 1330, 1342, 1371, 1393, 1451, 1469, 1476, 1488, 1530, 1571, 1631, 1650, 3040, 3045, 3150, 3159, 3165, 3186, 3196, 3207, 3216, 3219, 3228, 3256
Zero-point energy: 131.0 kcal/mol
Entropy at 298.15 K (vibrations below 60 cm^-1 counted as 60): 498.8 J/(mol K)
Rotational constants (GHz): 0.679, 0.392, 0.317

**C[S@](=O)[C@H](c1ccccc1)c1ccncc1, C13H13NOS**

Frequencies (harmonic, cm-1): 33, 48, 58, 83, 92, 130, 198, 228, 251, 258, 284, 288, 340, 362, 386, 414, 496, 516, 599, 625, 640, 677, 694, 716, 726, 756, 777, 835, 850, 865, 883, 886, 942, 953, 971, 984, 993, 1003, 1010, 1011, 1018, 1051, 1096, 1099, 1110, 1115, 1171, 1177, 1203, 1207, 1224, 1247, 1268, 1300, 1330, 1336, 1364, 1382, 1445, 1455, 1470, 1487, 1530, 1533, 1605, 1630, 1642, 1652, 3046, 3050, 3153, 3164, 3172, 3176, 3177, 3180, 3191, 3201, 3211, 3212, 3213
Zero-point energy: 144.6 kcal/mol
Entropy at 298.15 K (vibrations below 60 cm^-1 counted as 60): 502.8 J/(mol K)
Rotational constants (GHz): 0.692, 0.382, 0.281

**C[S@](=O)[C@@H](c1ccccc1)c1ccncc1, C13H13NOS**

Frequencies (harmonic, cm-1): 34, 45, 66, 71, 98, 136, 212, 227, 241, 258, 262, 286, 358, 384, 397, 411, 494, 535, 597, 625, 650, 668, 700, 707, 722, 757, 782, 809, 853, 872, 878, 900, 931, 953, 974, 984, 986, 1007, 1008, 1012, 1019, 1051, 1096, 1101, 1106, 1113, 1174, 1183, 1202, 1206, 1232, 1246, 1267, 1295, 1331, 1336, 1368, 1378, 1446, 1452, 1470, 1488, 1530, 1531, 1604, 1631, 1643, 1650, 3043, 3051, 3151, 3159, 3166, 3171, 3176, 3187, 3189, 3197, 3207, 3209, 3224
Zero-point energy: 144.6 kcal/mol
Entropy at 298.15 K (vibrations below 60 cm^-1 counted as 60): 501.8 J/(mol K)
Rotational constants (GHz): 0.687, 0.377, 0.305